**Bond strengths of C=COCC=CC(F)F, computed (isolated molecules, 298.15 K, ±0.02 eV)**

bond: radicals formed, bond dissociation enthalpy (eV)
C-O: vinyl radical ([CH]=C) + [O]CC=CC(F)F, 4.372
C-O: C=C[O] + [CH2]C=CC(F)F, 2.189
C-C: [CH2]OC=C + [CH]=CC(F)F, 4.326
C-C: [CH]=CCOC=C + F[CH]F, 4.570
C-F: C=COCC=C[CH]F + fluorine atom ([F]), 4.576
C-H: [CH]=COCC=CC(F)F + hydrogen atom ([H]), 4.878
C-H: C=[C]OCC=CC(F)F + hydrogen atom ([H]), 4.773
C-H: C=CO[CH]C=CC(F)F + hydrogen atom ([H]), 3.581
C-H: C=COC[C]=CC(F)F + hydrogen atom ([H]), 4.797
C-H: C=COCC=[C]C(F)F + hydrogen atom ([H]), 4.901
C-H: C=COCC=C[C](F)F + hydrogen atom ([H]), 3.928